Calculated bond strengths (gas phase, 298.15 K, some bonds left out, ±0.02 eV):

**CN(C=Cc1ccc(F)cc1)C[N+](=O)[O-]**

bond	radicals formed	bond dissociation enthalpy (eV)
C-N	[CH3] + O=[N+]([O-])C[N]C=Cc1ccc(F)cc1	2.937
C-N	C[N]C[N+](=O)[O-] + [CH]=Cc1ccc(F)cc1	4.357
C-C	[CH]=CN(C)C[N+](=O)[O-] + Fc1cc[c]cc1	5.133
C-F	CN(C=Cc1cc[c]cc1)C[N+](=O)[O-] + [F]	5.493
C-N	C[N]C=Cc1ccc(F)cc1 + [CH2][N+](=O)[O-]	2.909
C-H	[CH2]N(C=Cc1ccc(F)cc1)C[N+](=O)[O-] + [H]	4.098
C-H	CN([C]=Cc1ccc(F)cc1)C[N+](=O)[O-] + [H]	4.647
C-H	CN(C=[C]c1ccc(F)cc1)C[N+](=O)[O-] + [H]	4.548
C-H	CN(C=Cc1[c]cc(F)cc1)C[N+](=O)[O-] + [H]	4.854
C-H	CN(C=Cc1c[c]c(F)cc1)C[N+](=O)[O-] + [H]	4.992
C-H	CN([CH][N+](=O)[O-])C=Cc1ccc(F)cc1 + [H]	3.770
C-N	[CH2]N(C)C=Cc1ccc(F)cc1 + O=[N+][O-]	2.319

**CN(C=Cc1ccc(N)cc1)CB(O)O**

bond	radicals formed	bond dissociation enthalpy (eV)
C-N	[CH3] + Nc1ccc(C=C[N]CB(O)O)cc1	2.584
C-N	C[N]CB(O)O + [CH]=Cc1ccc(N)cc1	4.041
C-C	[CH]=CN(C)CB(O)O + Nc1cc[c]cc1	5.128
C-N	CN(C=Cc1cc[c]cc1)CB(O)O + [NH2]	4.504
C-N	C[N]C=Cc1ccc(N)cc1 + [CH2]B(O)O	2.520
C-B	[CH2]N(C)C=Cc1ccc(N)cc1 + O[B]O	4.045
B-O	CN(C=Cc1ccc(N)cc1)C[B]O + [OH]	6.513
C-H	[CH2]N(C=Cc1ccc(N)cc1)CB(O)O + [H]	3.868
C-H	CN([C]=Cc1ccc(N)cc1)CB(O)O + [H]	4.515
C-H	CN(C=[C]c1ccc(N)cc1)CB(O)O + [H]	4.528
C-H	CN(C=Cc1[c]cc(N)cc1)CB(O)O + [H]	4.843
C-H	CN(C=Cc1c[c]c(N)cc1)CB(O)O + [H]	4.906
N-H	CN(C=Cc1ccc([NH])cc1)CB(O)O + [H]	3.733
C-H	CN([CH]B(O)O)C=Cc1ccc(N)cc1 + [H]	3.524
O-H	CN(C=Cc1ccc(N)cc1)CB([O])O + [H]	4.368

**CN(C=Cc1ccccc1)CC1CC1**

bond	radicals formed	bond dissociation enthalpy (eV)
C-N	[CH3] + C(=Cc1ccccc1)[N]CC1CC1	2.788
C-N	C[N]CC1CC1 + [CH]=Cc1ccccc1	4.177
C-C	[CH]=CN(C)CC1CC1 + [c]1ccccc1	5.122
C-N	C[N]C=Cc1ccccc1 + [CH2]C1CC1	2.696
C-C	[CH2]N(C)C=Cc1ccccc1 + [CH]1CC1	3.866
C-H	[CH2]N(C=Cc1ccccc1)CC1CC1 + [H]	3.931
C-H	CN([C]=Cc1ccccc1)CC1CC1 + [H]	4.569
C-H	CN(C=[C]c1ccccc1)CC1CC1 + [H]	4.615
C-H	CN(C=Cc1[c]cccc1)CC1CC1 + [H]	4.832
C-H	CN(C=Cc1c[c]ccc1)CC1CC1 + [H]	4.862
C-H	CN(C=Cc1cc[c]cc1)CC1CC1 + [H]	4.899
C-H	CN([CH]C1CC1)C=Cc1ccccc1 + [H]	3.940
C-H	CN(C=Cc1ccccc1)C[C]1CC1 + [H]	4.624
C-H	CN(C=Cc1ccccc1)CC1[CH]C1 + [H]	4.714

**CN(C=Cc1ccco1)CC1CC1**

bond	radicals formed	bond dissociation enthalpy (eV)
C-N	[CH3] + C(=Cc1ccco1)[N]CC1CC1	2.703
C-N	C[N]CC1CC1 + [CH]=Cc1ccco1	4.263
C-C	[CH]=CN(C)CC1CC1 + [c]1ccco1	5.578
C-N	C[N]C=Cc1ccco1 + [CH2]C1CC1	2.611
C-C	[CH2]N(C)C=Cc1ccco1 + [CH]1CC1	3.860
C-H	[CH2]N(C=Cc1ccco1)CC1CC1 + [H]	3.925
C-H	CN([C]=Cc1ccco1)CC1CC1 + [H]	4.622
C-H	CN(C=[C]c1ccco1)CC1CC1 + [H]	4.557
C-H	CN(C=Cc1[c]cco1)CC1CC1 + [H]	5.199
C-H	CN(C=Cc1c[c]co1)CC1CC1 + [H]	5.183
C-H	CN(C=Cc1cc[c]o1)CC1CC1 + [H]	5.189
C-H	CN([CH]C1CC1)C=Cc1ccco1 + [H]	3.842
C-H	CN(C=Cc1ccco1)C[C]1CC1 + [H]	4.625
C-H	CN(C=Cc1ccco1)CC1[CH]C1 + [H]	4.705

**CN(C=Cc1ccco1)CS(C)=O**

bond	radicals formed	bond dissociation enthalpy (eV)
C-N	[CH3] + CS(=O)C[N]C=Cc1ccco1	2.667
C-N	C[N]CS(C)=O + [CH]=Cc1ccco1	4.187
C-C	[CH]=CN(C)CS(C)=O + [c]1ccco1	5.585
C-N	C[N]C=Cc1ccco1 + [CH2]S(C)=O	2.718
C-S	[CH2]N(C)C=Cc1ccco1 + C[S]=O	1.919
C-S	CN(C=Cc1ccco1)C[S]=O + [CH3]	2.394
C-H	[CH2]N(C=Cc1ccco1)CS(C)=O + [H]	3.990
C-H	CN([C]=Cc1ccco1)CS(C)=O + [H]	4.598
C-H	CN(C=[C]c1ccco1)CS(C)=O + [H]	4.527
C-H	CN(C=Cc1[c]cco1)CS(C)=O + [H]	5.207
C-H	CN(C=Cc1c[c]co1)CS(C)=O + [H]	5.192
C-H	CN(C=Cc1cc[c]o1)CS(C)=O + [H]	5.195
C-H	CN([CH]S(C)=O)C=Cc1ccco1 + [H]	3.908
C-H	[CH2]S(=O)CN(C)C=Cc1ccco1 + [H]	4.291

**COC(=O)CN(C)C=CF**

bond	radicals formed	bond dissociation enthalpy (eV)
C-O	C[O] + CN(C=CF)C[C]=O	4.307
C-C	CO[C]=O + [CH2]N(C)C=CF	3.648
C-N	[CH2]C(=O)OC + C[N]C=CF	2.681
C-N	COC(=O)C[N]C=CF + [CH3]	2.979
C-N	C[N]CC(=O)OC + [CH]=CF	4.225
C-F	[CH]=CN(C)CC(=O)OC + [F]	5.264
C-H	[CH2]OC(=O)CN(C)C=CF + [H]	4.320
C-H	COC(=O)[CH]N(C)C=CF + [H]	3.565
C-H	[CH2]N(C=CF)CC(=O)OC + [H]	4.018
C-H	COC(=O)CN(C)[C]=CF + [H]	4.604
C-H	COC(=O)CN(C)C=[C]F + [H]	4.974

**COC=CN(C)CCl**

bond	radicals formed	bond dissociation enthalpy (eV)
C-O	[CH3] + CN(C=C[O])CCl	2.173
C-O	C[O] + [CH]=CN(C)CCl	4.208
C-N	[CH]=COC + C[N]CCl	4.149
C-N	COC=C[N]CCl + [CH3]	2.827
C-N	C[N]C=COC + [CH2]Cl	2.887
C-Cl	[CH2]N(C)C=COC + [Cl]	3.467
C-H	[CH2]OC=CN(C)CCl + [H]	4.235
C-H	CO[C]=CN(C)CCl + [H]	4.694
C-H	COC=[C]N(C)CCl + [H]	4.573
C-H	[CH2]N(C=COC)CCl + [H]	4.091
C-H	COC=CN(C)[CH]Cl + [H]	4.133

**COCC=CN(C)CCN**

bond	radicals formed	bond dissociation enthalpy (eV)
C-O	[CH3] + CN(C=CC[O])CCN	3.599
C-O	C[O] + [CH2]C=CN(C)CCN	3.019
C-C	[CH2]OC + [CH]=CN(C)CCN	4.300
C-N	[CH]=CCOC + C[N]CCN	4.148
C-N	COCC=C[N]CCN + [CH3]	2.980
C-N	C[N]C=CCOC + [CH2]CN	3.035
C-C	[CH2]N(C)C=CCOC + [CH2]N	3.198
C-N	[CH2]CN(C)C=CCOC + [NH2]	3.756
C-H	[CH2]OCC=CN(C)CCN + [H]	4.150
C-H	CO[CH]C=CN(C)CCN + [H]	3.667
C-H	COC[C]=CN(C)CCN + [H]	4.810
C-H	COCC=[C]N(C)CCN + [H]	4.658
C-H	[CH2]N(C=CCOC)CCN + [H]	3.927
C-H	COCC=CN(C)[CH]CN + [H]	4.006
C-H	COCC=CN(C)C[CH]N + [H]	3.934
N-H	COCC=CN(C)CC[NH] + [H]	4.364